Reaction thermochemistry (calculated, isolated molecules, 298.15 K, ±0.6 kcal/mol)

reaction                                                                      type                                             heat of reaction (kcal/mol)
Nc1ncccn1 + nitric acid, O[N+](=O)[O-] -> Nc1ncc([N+](=O)[O-])cn1 + water, O  nitration of the aromatic ring with nitric acid  -28.7
Nc1ncccn1 + nitric acid, O[N+](=O)[O-] -> Nc1nccc([N+](=O)[O-])n1 + water, O  nitration of the aromatic ring with nitric acid  -27.7
Nc1ncccn1 + chlorine, ClCl -> Nc1ncc(Cl)cn1 + hydrogen chloride, Cl           chlorination of the aromatic ring                -27.1
Nc1ncccn1 + chlorine, ClCl -> Nc1nccc(Cl)n1 + hydrogen chloride, Cl           chlorination of the aromatic ring                -31.3
NNc1cccs1 + chlorine, ClCl -> NNc1cc(Cl)cs1 + hydrogen chloride, Cl           chlorination of the aromatic ring                -28.1
NNc1cccs1 + chlorine, ClCl -> NNc1sccc1Cl + hydrogen chloride, Cl             chlorination of the aromatic ring                -28.4
NNc1cccs1 + nitric acid, O[N+](=O)[O-] -> NNc1cc([N+](=O)[O-])cs1 + water, O  nitration of the aromatic ring with nitric acid  -29.8
NNc1cccs1 + nitric acid, O[N+](=O)[O-] -> NNc1ccc([N+](=O)[O-])s1 + water, O  nitration of the aromatic ring with nitric acid  -28.7